One bond to hydrogen stretched or pressed, calculated positions (Å) and forces (eV/Å, ±0.009). Atoms in the order of the SMILES, hydrogens last

molecule                bond    relaxed length (Å)  length (Å)  force on H, away from its neighbour (eV/Å)  energy above the relaxed shape (eV)
COC[C@H](O)[C@H](O)C=O  C1–H12  1.092               1.004       3.685                                       0.149

COC[C@H](O)[C@H](O)C=O

Positions:
C1 1.997 -2.036 0.544
O2 1.007 -1.251 -0.087
C3 0.023 -0.809 0.828
C4 -0.970 0.007 0.031
O5 -1.446 -0.729 -1.078
C6 -0.342 1.324 -0.446
O7 0.140 2.058 0.645
C8 -1.358 2.132 -1.211
O9 -1.639 3.260 -0.871
H10 1.557 -2.929 0.996
H11 2.711 -2.333 -0.219
H12 2.469 -1.508 1.256
H13 0.469 -0.197 1.615
H14 -0.482 -1.670 1.278
H15 -1.826 0.241 0.668
H16 -0.697 -1.246 -1.394
H17 0.473 1.070 -1.135
H18 -0.295 2.921 0.594
H19 -1.832 1.650 -2.075

Forces:
C1 -1.585 -1.902 -2.438
O2 -0.089 0.038 -0.081
C3 0.034 -0.028 0.002
C4 -0.005 0.010 0.010
O5 -0.007 -0.016 -0.003
C6 0.009 0.008 -0.001
O7 -0.019 0.031 0.002
C8 -0.014 -0.003 -0.014
O9 0.006 -0.007 -0.001
H10 -0.022 -0.049 -0.058
H11 -0.041 -0.046 -0.037
H12 1.724 1.957 2.603
H13 -0.013 0.015 0.016
H14 -0.002 0.008 -0.007
H15 0.001 0.000 -0.006
H16 0.004 0.007 -0.001
H17 0.001 0.000 0.006
H18 0.017 -0.030 -0.001
H19 0.002 0.007 0.012